Computed electron affinities of radicals (isolated molecules, 298.15 K, from a machine-learned potential, ±2 kJ/mol)

| radical | anion | electron affinity (kJ/mol) |
| --- | --- | --- |
| COc1ccccc1C[O] | COc1ccccc1C[O-] | 194.2 |
| COc1ccccc1[N]C(C)=O | COc1ccccc1[N-]C(C)=O | 235.2 |
| [CH2]C(=O)Nc1ccccc1OC | [CH2-]C(=O)Nc1ccccc1OC | 174.2 |